Electron affinities of radicals (computed, gas phase, 298.15 K, ±0.4 kcal/mol):

{"radical": "CCCCC(C)[S]", "anion": "CCCCC(C)[S-]", "electron_affinity_kcal_per_mol": 49.1}